**Calculated heats of reaction (isolated molecules, 298.15 K, from a machine-learned potential, ±0.6 kcal/mol)**

reaction	type	ΔH (kcal/mol)
CC(O)CS(C)(=O)=O ⇌ CC(=O)CS(C)(=O)=O + hydrogen, [H][H]	loss of hydrogen from the alcohol	16.5
CC(O)CS(C)(=O)=O + chlorine, ClCl ⇌ CC(O)(Cl)CS(C)(=O)=O + hydrogen chloride, Cl	chlorination of a saturated carbon	-34.1
CC(O)CS(C)(=O)=O ⇌ C=CCS(C)(=O)=O + water, O	loss of water	13.8
CC(O)CS(C)(=O)=O ⇌ CC=CS(C)(=O)=O + water, O	loss of water	13.6
CC(O)CS(C)(=O)=O + methane, C ⇌ ethane, CC + CS(=O)(=O)CCO	exchange of groups with methane	7.2
CC(O)CS(C)(=O)=O + chlorine, ClCl ⇌ CC(O)C(Cl)S(C)(=O)=O + hydrogen chloride, Cl	chlorination of a saturated carbon	-25.0
CC(C)CC(O)CCl + water, O ⇌ CC(C)CC(O)CO + hydrogen chloride, Cl	exchange of chlorine for hydroxyl	6.1
CC(C)CC(O)CCl + methane, C ⇌ CCC(C)C + OCCCl	exchange of groups with methane	7.3
CC(C)CC(O)CCl ⇌ CC(C)C=CCCl + water, O	loss of water	11.8
CC(C)CC(O)CCl + chlorine, ClCl ⇌ CC(C)CC(O)C(Cl)Cl + hydrogen chloride, Cl	chlorination of a saturated carbon	-26.6
CC(C)CC(O)CCl + chlorine, ClCl ⇌ CC(C)CC(O)(Cl)CCl + hydrogen chloride, Cl	chlorination of a saturated carbon	-32.0
CC(C)CC(O)CCl ⇌ CC(C)CC=CCl + water, O	loss of water	11.8
CC(C)CC(O)CCl ⇌ CC(C)CC(=O)CCl + hydrogen, [H][H]	loss of hydrogen from the alcohol	17.7
CC(C)CC(O)CCl ⇌ C=C(O)CC(C)C + hydrogen chloride, Cl	loss of hydrogen chloride	10.1
COc1coc(N)c1 + chlorine, ClCl ⇌ Nc1cc(OCCl)co1 + hydrogen chloride, Cl	chlorination of a saturated carbon	-30.1
COc1coc(N)c1 + chlorine, ClCl ⇌ COc1cc(N)oc1Cl + hydrogen chloride, Cl	chlorination of the aromatic ring	-23.6
COc1coc(N)c1 + chlorine, ClCl ⇌ COc1coc(N)c1Cl + hydrogen chloride, Cl	chlorination of the aromatic ring	-26.3
COc1coc(N)c1 + nitric acid, O[N+](=O)[O-] ⇌ COc1cc(N)oc1[N+](=O)[O-] + water, O	nitration of the aromatic ring with nitric acid	-26.4
COc1coc(N)c1 + nitric acid, O[N+](=O)[O-] ⇌ COc1coc(N)c1[N+](=O)[O-] + water, O	nitration of the aromatic ring with nitric acid	-31.7
Oc1ncccc1F + chlorine, ClCl ⇌ Oc1ncc(Cl)cc1F + hydrogen chloride, Cl	chlorination of the aromatic ring	-27.1
Oc1ncccc1F + nitric acid, O[N+](=O)[O-] ⇌ O=[N+]([O-])c1ccc(F)c(O)n1 + water, O	nitration of the aromatic ring with nitric acid	-27.7
Oc1ncccc1F + chlorine, ClCl ⇌ Oc1nccc(Cl)c1F + hydrogen chloride, Cl	chlorination of the aromatic ring	-26.4
Oc1ncccc1F + nitric acid, O[N+](=O)[O-] ⇌ O=[N+]([O-])c1ccnc(O)c1F + water, O	nitration of the aromatic ring with nitric acid	-20.9
[N-]=[N+]=CC(=O)CC(F)F + methane, C ⇌ CCC(F)F + [N-]=[N+]=CC=O	exchange of groups with methane	8.1
[N-]=[N+]=CC(=O)CC(F)F + methylamine, CN ⇌ CN=C(C=[N+]=[N-])CC(F)F + water, O	imine formation with methylamine	0.9
[N-]=[N+]=CC(=O)CC(F)F + methanol, CO ⇌ COC(O)(C=[N+]=[N-])CC(F)F	addition of methanol to the carbonyl group	-1.4
[N-]=[N+]=CC(=O)CC(F)F + hydroxylamine, NO ⇌ [N-]=[N+]=CC(CC(F)F)=NO + water, O	oxime formation	-6.2
[N-]=[N+]=CC(=O)CC(F)F + chlorine, ClCl ⇌ [N-]=[N+]=CC(=O)C(Cl)C(F)F + hydrogen chloride, Cl	chlorination of a saturated carbon	-24.8
[N-]=[N+]=CC(=O)CC(F)F + water, O ⇌ [N-]=[N+]=CC(O)(O)CC(F)F	hydration of the carbonyl group	2.6
[N-]=[N+]=CC(=O)CC(F)F + chlorine, ClCl ⇌ [N-]=[N+]=CC(=O)CC(F)(F)Cl + hydrogen chloride, Cl	chlorination of a saturated carbon	-25.4
[N-]=[N+]=CC(=O)CC(F)F + methane, C ⇌ diazomethane, C=[N+]=[N-] + CC(=O)CC(F)F	exchange of groups with methane	10.9
NC(Br)CCS + methane, C ⇌ CC(N)Br + CCS	exchange of groups with methane	3.3
NC(Br)CCS + methane, C ⇌ CCC(N)Br + methanethiol, CS	exchange of groups with methane	4.1
NC(Br)CCS ⇌ NC=CCS + hydrogen bromide, Br	loss of hydrogen bromide	17.7
NC(Br)CCS + ammonia, N ⇌ NC(N)CCS + hydrogen bromide, Br	exchange of bromine for amino	6.8
NC(Br)CCS + hydrogen chloride, Cl ⇌ NC(Cl)CCS + hydrogen bromide, Br	exchange of bromine for chlorine	2.6
NC(Br)CCS + chlorine, ClCl ⇌ NC(Cl)(Br)CCS + hydrogen chloride, Cl	chlorination of a saturated carbon	-25.7
NC(Br)CCS + chlorine, ClCl ⇌ NC(Br)C(Cl)CS + hydrogen chloride, Cl	chlorination of a saturated carbon	-28.7
CC(S)CS + methane, C ⇌ 2 CCS	exchange of groups with methane	5.2
CC(S)CS + chlorine, ClCl ⇌ SCC(S)CCl + hydrogen chloride, Cl	chlorination of a saturated carbon	-29.4
CC(S)CS + chlorine, ClCl ⇌ CC(S)(Cl)CS + hydrogen chloride, Cl	chlorination of a saturated carbon	-29.6
ONC1CCCCC1 + chlorine, ClCl ⇌ ONC1CCCCC1Cl + hydrogen chloride, Cl	chlorination of a saturated carbon	-32.5
ONC1CCCCC1 + chlorine, ClCl ⇌ ONC1(Cl)CCCCC1 + hydrogen chloride, Cl	chlorination of a saturated carbon	-35.6
CCC#CCC(C)=O + chlorine, ClCl ⇌ CC(=O)CC#CC(C)Cl + hydrogen chloride, Cl	chlorination of a saturated carbon	-27.9
CCC#CCC(C)=O + hydrogen, [H][H] ⇌ CCC#CCC(C)O	hydrogenation of the C=O bond	-16.2
CCC#CCC(C)=O + methane, C ⇌ ethane, CC + CC#CCC(C)=O	exchange of groups with methane	2.3
CCC#CCC(C)=O + methanol, CO ⇌ CCC#CCC(C)(O)OC	addition of methanol to the carbonyl group	-10.4
CCC#CCC(C)=O + hydrogen, [H][H] ⇌ CCC=CCC(C)=O	hydrogenation of the C#C bond to C=C	-39.1
CCC#CCC(C)=O + hydroxylamine, NO ⇌ CCC#CCC(C)=NO + water, O	oxime formation	-10.8
CCC#CCC(C)=O + water, O ⇌ CCC#CCC(C)(O)O	hydration of the carbonyl group	-6.9
CCC#CCC(C)=O + methane, C ⇌ (2-oxopropyl)acetylene, C#CCC(C)=O + propane, CCC	exchange of groups with methane	6.7
COc1coc(F)n1 + chlorine, ClCl ⇌ Fc1nc(OCCl)co1 + hydrogen chloride, Cl	chlorination of a saturated carbon	-29.9
COc1coc(F)n1 + chlorine, ClCl ⇌ COc1nc(F)oc1Cl + hydrogen chloride, Cl	chlorination of the aromatic ring	-23.7
COc1coc(F)n1 + nitric acid, O[N+](=O)[O-] ⇌ COc1nc(F)oc1[N+](=O)[O-] + water, O	nitration of the aromatic ring with nitric acid	-22.6
Oc1cccc(Cl)n1 + chlorine, ClCl ⇌ Oc1ccc(Cl)c(Cl)n1 + hydrogen chloride, Cl	chlorination of the aromatic ring	-25.9
Oc1cccc(Cl)n1 + chlorine, ClCl ⇌ Oc1nc(Cl)ccc1Cl + hydrogen chloride, Cl	chlorination of the aromatic ring	-26.1
Oc1cccc(Cl)n1 + nitric acid, O[N+](=O)[O-] ⇌ O=[N+]([O-])c1ccc(O)nc1Cl + water, O	nitration of the aromatic ring with nitric acid	-22.1
Oc1cccc(Cl)n1 + nitric acid, O[N+](=O)[O-] ⇌ O=[N+]([O-])c1cc(O)nc(Cl)c1 + water, O	nitration of the aromatic ring with nitric acid	-26.3